Calculated heats of reaction (gas phase, 298.15 K, ±3 kJ/mol):

reaction: reaction enthalpy (kJ/mol); ΔG (kJ/mol)
CSC1CCC(S)CC1 + ClCl -> CSC1(Cl)CCC(S)CC1 + Cl: -134; -129
CSC1CCC(S)CC1 + OO -> CS(=O)C1CCC(S)CC1 + O: -219; -213
FC1CCC(F)CC1 + ClCl -> FC1CCC(F)(Cl)CC1 + Cl: -138; -136
FC1CCC(F)CC1 + ClCl -> FC1CCC(F)C(Cl)C1 + Cl: -122; -121
FC1CCC(S)CC1 + ClCl -> FC1CCC(S)(Cl)CC1 + Cl: -128; -124
FC1CCC(S)CC1 + ClCl -> FC1CCC(S)C(Cl)C1 + Cl: -129; -126
N#CC1CCC(F)CC1 + O -> NC(=O)C1CCC(F)CC1: -68; -23
N#CC1CCC(F)CC1 + ClCl -> N#CC1CCC(F)(Cl)CC1 + Cl: -136; -132
NC1CCC(C=O)CC1 + C -> C=O + CC1CCC(N)CC1: 43; 39
NC1CCC(C=O)CC1 + [H][H] -> NC1CCC(CO)CC1: -70; -34
NC1CCC(S)CC1 + ClCl -> NC1CCC(S)C(Cl)C1 + Cl: -130; -126
NC1CCC(S)CC1 + ClCl -> NC1(Cl)CCC(S)CC1 + Cl: -156; -152
O=CC1CCC(F)CC1 + ClCl -> O=CC1CCC(F)C(Cl)C1 + Cl: -127; -125
O=CC1CCC(F)CC1 + CO -> COC(O)C1CCC(F)CC1: -51; 2
O=CC1CCC(S)CC1 + C#N -> N#CC(O)C1CCC(S)CC1: -58; -11
O=CC1CCC(S)CC1 + ClCl -> O=CC1CCC(S)(Cl)CC1 + Cl: -127; -121